Computed conformers (isolated molecules, atoms numbered as in the SMILES, hydrogens last, machine-learned potential, ±0.4 kJ/mol)

**C#Cc1nc(C(N)=O)cc(C(F)(F)F)c1/C=N/O**

{"conformer": "1", "shape": "N4-C5-C6-N7 0°; C5-C6-N7-H20 -180°; C9-C10-C11-F12 -102°; C10-C15-C16-N17 -43°; C16-N17-O18-H24 180°", "relative_energy_kj_per_mol": 0.0}
{"conformer": "2", "shape": "N4-C5-C6-N7 1°; C5-C6-N7-H20 -179°; C9-C10-C11-F12 125°; C10-C15-C16-N17 139°; C16-N17-O18-H24 179°", "relative_energy_kj_per_mol": 0.3}

**N[C@H](C(=O)NCC(F)F)c1ccc([N+](=O)[O-])cc1**

{"conformer": "1", "shape": "H19-N1-C2-C3 170°; N1-C2-C3-O4 157°; C2-C3-N5-C6 -178°; C3-N5-C6-C7 -82°; N5-C6-C7-F8 -61°", "relative_energy_kj_per_mol": 0.0}
{"conformer": "2", "shape": "H19-N1-C2-C3 170°; N1-C2-C3-O4 158°; C2-C3-N5-C6 178°; C3-N5-C6-C7 -114°; N5-C6-C7-F8 59°", "relative_energy_kj_per_mol": 3.2}
{"conformer": "3", "shape": "H19-N1-C2-C3 -73°; N1-C2-C3-O4 159°; C2-C3-N5-C6 -168°; C3-N5-C6-C7 106°; N5-C6-C7-F8 60°", "relative_energy_kj_per_mol": 4.2}
{"conformer": "4", "shape": "H19-N1-C2-C3 84°; N1-C2-C3-O4 -168°; C2-C3-N5-C6 174°; C3-N5-C6-C7 -78°; N5-C6-C7-F8 -63°", "relative_energy_kj_per_mol": 6.1}

**CC[SiH2]CF**

{"conformer": "1", "shape": "C1-C2-Si3-C4 60°; C2-Si3-C4-F5 55°", "relative_energy_kj_per_mol": 0.0}
{"conformer": "2", "shape": "C1-C2-Si3-C4 -180°; C2-Si3-C4-F5 -56°", "relative_energy_kj_per_mol": 0.9}
{"conformer": "3", "shape": "C1-C2-Si3-C4 62°; C2-Si3-C4-F5 179°", "relative_energy_kj_per_mol": 3.4}